# Geometry (calculated, gas phase, Å, at the energy minimum)

## C=C[C@@H](O)CN, C4H9NO

Rotational constants (GHz): 5.113, 2.745, 2.416

15
C4H9NO
C -1.669 1.390 0.000
C -0.790 0.743 -0.761
C 0.655 0.527 -0.398
O 1.016 1.163 0.806
C 0.958 -0.968 -0.295
N 0.298 -1.481 0.904
H -1.362 1.832 0.937
H -2.698 1.506 -0.308
H -1.102 0.319 -1.711
H 1.280 0.953 -1.186
H 0.797 0.524 1.498
H 2.032 -1.095 -0.168
H 0.660 -1.470 -1.221
H 0.628 -2.406 1.137
H -0.702 -1.536 0.765

## C#CO[C@@H](Sc1cc(OCC)cnn1)N(C)C, C11H15N3O2S

Rotational constants (GHz): 0.913, 0.186, 0.177

32
C11H15N3O2S
C 0.794 3.951 3.478
C 1.152 3.758 2.345
O 1.561 3.556 1.125
C 1.440 2.160 0.670
S -0.321 1.962 0.238
C -0.425 0.204 0.259
C -1.562 -0.381 -0.294
C -1.648 -1.756 -0.237
O -2.738 -2.343 -0.761
C -2.803 -3.771 -0.723
C -4.099 -4.173 -1.378
C -0.577 -2.437 0.361
N 0.481 -1.812 0.865
N 0.567 -0.487 0.824
N 2.311 1.910 -0.392
C 2.225 2.827 -1.516
C 3.679 1.670 0.040
H 0.470 4.144 4.468
H 1.664 1.504 1.506
H -2.345 0.207 -0.751
H -1.945 -4.185 -1.256
H -2.764 -4.107 0.315
H -4.945 -3.751 -0.840
H -4.130 -3.822 -2.407
H -4.191 -5.258 -1.376
H -0.551 -3.512 0.448
H 1.185 2.947 -1.810
H 2.776 2.402 -2.353
H 2.642 3.812 -1.282
H 4.167 2.577 0.416
H 4.251 1.293 -0.805
H 3.679 0.912 0.821

## COCC(C)(C)[C@@H](C(=O)c1nnnn1C(C)=O)[C@@H](C)C=O, C13H20N4O4

Rotational constants (GHz): 0.439, 0.266, 0.201

41
C13H20N4O4
C -0.398 -1.077 -3.291
O -0.261 -0.080 -2.301
C -1.504 0.491 -1.958
C -1.317 1.426 -0.768
C -0.350 2.544 -1.159
C -2.684 2.031 -0.446
C -0.852 0.557 0.435
C 0.508 -0.078 0.222
O 1.548 0.532 0.142
C 0.539 -1.577 0.176
N -0.423 -2.350 -0.270
N 0.078 -3.616 -0.277
N 1.292 -3.630 0.142
N 1.619 -2.351 0.441
C 2.842 -2.073 1.174
C 3.977 -2.971 0.813
O 2.845 -1.198 1.985
C -0.886 1.239 1.822
C -0.464 0.256 2.923
C -0.024 2.472 1.954
O -0.460 3.538 2.323
H -1.026 -1.896 -2.932
H 0.597 -1.453 -3.512
H -0.834 -0.659 -4.203
H -1.905 1.055 -2.809
H -2.219 -0.303 -1.704
H 0.632 2.159 -1.416
H -0.754 3.064 -2.030
H -0.244 3.281 -0.365
H -3.387 1.270 -0.102
H -3.100 2.498 -1.339
H -2.604 2.801 0.320
H -1.572 -0.264 0.501
H 4.826 -2.720 1.439
H 3.686 -4.010 0.949
H 4.225 -2.835 -0.238
H -1.910 1.558 2.011
H -0.632 0.694 3.905
H -1.049 -0.662 2.855
H 0.593 -0.004 2.846
H 1.049 2.342 1.741

## COCC(C)(C)[C@@H](C(=O)c1nnnn1C(C)=O)[C@H](C)C=O, C13H20N4O4

Rotational constants (GHz): 0.508, 0.243, 0.220

41
C13H20N4O4
C -0.632 1.353 2.741
O -0.167 1.272 1.413
C 1.231 1.087 1.351
C 1.646 0.786 -0.084
C 3.171 0.675 -0.071
C 1.242 1.948 -0.992
C 0.986 -0.568 -0.512
C -0.505 -0.380 -0.716
O -0.992 0.075 -1.724
C -1.407 -0.894 0.361
N -1.146 -1.950 1.090
N -2.269 -2.182 1.835
N -3.177 -1.320 1.572
N -2.671 -0.483 0.629
C -3.408 0.701 0.250
C -4.873 0.620 0.544
O -2.834 1.627 -0.236
C 1.604 -1.198 -1.770
C 0.715 -2.266 -2.435
C 2.881 -1.947 -1.458
O 3.167 -2.420 -0.386
H -0.454 0.416 3.278
H -1.701 1.549 2.699
H -0.143 2.170 3.279
H 1.529 0.256 2.003
H 1.740 1.994 1.700
H 3.517 -0.136 0.568
H 3.593 1.612 0.293
H 3.568 0.515 -1.074
H 1.473 1.733 -2.035
H 1.803 2.838 -0.702
H 0.182 2.174 -0.918
H 1.127 -1.277 0.306
H -5.336 1.531 0.182
H -5.306 -0.252 0.060
H -5.033 0.507 1.614
H 1.833 -0.435 -2.517
H -0.137 -1.813 -2.929
H 1.284 -2.822 -3.183
H 0.363 -2.977 -1.686
H 3.535 -2.116 -2.335

## COCCOC(=N)CP(C)C, C7H16NO2P

Rotational constants (GHz): 1.463, 0.517, 0.429

27
C7H16NO2P
C 1.210 -1.329 3.437
O 0.739 -0.488 2.411
C 1.736 0.406 1.978
C 1.192 1.231 0.848
O 1.048 0.366 -0.279
C 0.446 0.903 -1.357
N 0.103 2.128 -1.368
C 0.224 -0.133 -2.410
P -1.391 -1.053 -2.282
C -1.454 -1.430 -0.488
C -2.576 0.348 -2.330
H 0.393 -1.986 3.721
H 1.525 -0.749 4.311
H 2.056 -1.933 3.095
H 2.625 -0.144 1.647
H 2.033 1.073 2.796
H 1.868 2.049 0.599
H 0.223 1.656 1.108
H -0.333 2.353 -2.256
H 0.242 0.326 -3.398
H 1.019 -0.877 -2.366
H -1.374 -0.543 0.139
H -2.403 -1.927 -0.283
H -0.647 -2.110 -0.222
H -2.573 0.803 -3.320
H -2.355 1.108 -1.579
H -3.576 -0.046 -2.150

## CC[C@@H]1CC[C@@H]1[C@H]1CO1, C8H14O

Rotational constants (GHz): 1.918, 1.567, 0.969

23
C8H14O
C -2.033 -1.574 -0.243
C -1.464 -0.366 -0.977
C -0.886 0.667 -0.033
C -0.216 1.935 -0.606
C 0.806 1.866 0.549
C 0.433 0.375 0.745
C 1.388 -0.522 0.023
C 2.400 -1.289 0.746
O 1.232 -1.932 0.226
H -2.823 -1.270 0.445
H -1.255 -2.076 0.329
H -2.457 -2.296 -0.940
H -2.246 0.111 -1.574
H -0.694 -0.691 -1.680
H -1.646 0.963 0.694
H 0.252 1.729 -1.569
H -0.824 2.833 -0.697
H 1.848 2.089 0.322
H 0.492 2.467 1.400
H 0.322 0.019 1.769
H 1.609 -0.260 -1.008
H 2.435 -1.217 1.826
H 3.326 -1.563 0.256